**Geometry and vibrations, calculated (gas phase, Å, at the energy minimum)**

FC(F)(F)c1ccc(C=C=Cc2ccco2)cc1, C14H9F3O:

27
FC(F)(F)c1ccc(C=C=Cc2ccco2)cc1
C -0.27 -4.18 1.88
F -2.00 3.38 -3.64
H -1.10 0.47 0.07
H 2.79 1.83 -1.09
C -0.46 1.00 -0.62
C 1.19 2.37 -2.40
C -0.18 2.29 -2.63
C 1.73 1.76 -1.27
H 1.82 2.91 -3.09
F -0.87 2.02 -4.86
C 0.15 -0.75 2.70
H -0.04 -4.91 1.13
C -0.90 -2.91 3.60
C -1.00 1.61 -1.74
H -1.32 -2.56 4.52
H 2.60 0.50 0.89
H -2.07 1.55 -1.93
F -0.03 3.92 -4.32
H -1.41 -5.11 3.48
C -0.20 -2.16 2.70
C 0.91 1.08 -0.37
H -0.19 -0.18 3.56
C 0.85 -0.16 1.76
O 0.19 -2.92 1.65
C -0.94 -4.23 3.06
C -0.77 2.91 -3.86
C 1.52 0.45 0.81

Harmonic vibrations (cm^-1): 6, 26, 29, 42, 69, 103, 139, 172, 237, 268, 290, 321, 342, 404, 411, 418, 456, 514, 557, 585, 601, 605, 642, 664, 668, 740, 750, 752, 767, 784, 821, 840, 853, 863, 879, 899, 902, 945, 977, 993, 1032, 1036, 1077, 1094, 1105, 1130, 1176, 1186, 1202, 1204, 1225, 1228, 1292, 1296, 1334, 1343, 1359, 1412, 1428, 1460, 1545, 1559, 1625, 1633, 1665, 2001, 3140, 3159, 3184, 3187, 3209, 3213, 3259, 3270, 3294
Zero-point energy: 121.4 kcal/mol
Entropy at 298.15 K (vibrations below 60 cm^-1 counted as 60): 523.9 J/(mol K)
Rotational constants (GHz): 1.113, 0.141, 0.134

FC(F)(F)c1ccc(C=C=Cc2cccs2)cc1, C14H9F3S:

27
FC(F)(F)c1ccc(C=C=Cc2cccs2)cc1
C -2.14 -0.76 1.25
C -2.77 0.06 2.19
C -2.49 1.42 2.24
C 4.63 -1.27 -1.37
C 0.02 1.75 -0.54
C 1.25 0.39 -2.42
C -3.72 -0.55 3.17
F -4.51 0.35 3.76
F -4.52 -1.46 2.59
F -3.07 -1.20 4.15
H 0.80 0.30 -3.40
H 5.06 -2.24 -3.25
C 0.64 1.09 -1.49
H 2.81 -1.21 -4.17
H -1.35 3.02 1.37
C 4.39 -1.62 -2.67
H -2.36 -1.82 1.23
H 0.23 2.81 -0.43
S 3.39 -0.27 -0.74
C -1.57 1.96 1.34
H -0.73 -0.85 -0.36
C -0.94 1.15 0.39
H -2.98 2.05 2.96
C -1.23 -0.22 0.37
H 5.46 -1.54 -0.75
C 3.18 -1.06 -3.17
C 2.52 -0.31 -2.23

Harmonic vibrations (cm^-1): 6, 23, 28, 31, 64, 98, 136, 169, 231, 256, 281, 310, 331, 400, 410, 414, 439, 489, 528, 532, 578, 584, 605, 641, 651, 668, 681, 709, 738, 766, 768, 784, 839, 840, 854, 864, 872, 903, 915, 977, 994, 1036, 1062, 1071, 1092, 1102, 1129, 1176, 1202, 1205, 1222, 1225, 1242, 1294, 1329, 1342, 1359, 1379, 1427, 1459, 1486, 1558, 1575, 1627, 1665, 1996, 3140, 3142, 3184, 3186, 3206, 3210, 3216, 3227, 3255
Zero-point energy: 119.3 kcal/mol
Entropy at 298.15 K (vibrations below 60 cm^-1 counted as 60): 532.8 J/(mol K)
Rotational constants (GHz): 0.985, 0.130, 0.124

FC(F)C=C=Cc1cccs1, C8H6F2S:

17
FC(F)C=C=Cc1cccs1
F -0.69 0.93 3.86
H -1.88 1.26 2.30
F -2.68 0.08 3.69
H 2.02 0.45 -3.91
H -0.70 -1.56 2.86
C 2.49 0.73 -1.83
C 0.48 -0.20 -2.47
C -0.92 -0.74 0.94
H -0.29 -0.57 -3.14
C -0.82 -0.72 -0.37
C -1.59 0.45 2.96
H -1.64 -1.10 -0.96
C 1.72 0.34 -2.88
C -1.02 -0.73 2.24
C 0.33 -0.23 -1.11
S 1.72 0.43 -0.33
H 3.47 1.17 -1.85

Harmonic vibrations (cm^-1): 36, 38, 55, 111, 145, 276, 290, 375, 429, 472, 492, 527, 583, 606, 670, 680, 712, 767, 775, 843, 872, 895, 917, 1061, 1063, 1090, 1098, 1110, 1151, 1223, 1242, 1284, 1347, 1377, 1407, 1460, 1491, 1577, 2020, 3119, 3156, 3167, 3210, 3227, 3255
Zero-point energy: 73.9 kcal/mol
Entropy at 298.15 K (vibrations below 60 cm^-1 counted as 60): 428.1 J/(mol K)
Rotational constants (GHz): 2.673, 0.399, 0.358

FC=C=CS, C3H3FS:

8
FC=C=CS
H 3.00 -0.55 -0.38
C -1.72 0.12 0.35
H -2.47 -0.57 -0.01
S 2.00 -0.87 0.45
C 0.78 0.08 -0.39
H 1.11 0.64 -1.25
C -0.47 0.13 0.00
F -2.23 1.02 1.23

Harmonic vibrations (cm^-1): 100, 129, 162, 335, 452, 596, 754, 770, 863, 965, 1042, 1183, 1289, 1414, 2023, 2721, 3177, 3215
Zero-point energy: 30.3 kcal/mol
Entropy at 298.15 K (vibrations below 60 cm^-1 counted as 60): 327.5 J/(mol K)
Rotational constants (GHz): 17.561, 1.510, 1.457